## Electron affinities of radicals (calculated, gas phase, 298.15 K, ±1.9 kJ/mol)

radical: anion | electron affinity (kJ/mol)
CC(=O)CC#CC[NH]: CC(=O)CC#CC[NH-] | 126
CC(=O)[CH]C#CCCc1ccccc1: CC(=O)[CH-]C#CCCc1ccccc1 | 193
[CH2]C(=O)CC#CCN: [CH2-]C(=O)CC#CCN | 197
CC(=O)[CH]C#CCN: CC(=O)[CH-]C#CCN | 199
[CH2]C(=O)CC#CCCc1ccccc1: [CH2-]C(=O)CC#CCCc1ccccc1 | 207
[CH2]C(=O)CC#CCF: [CH2-]C(=O)CC#CCF | 208
CC(=O)[CH]C#CCC(C)=O: CC(=O)[CH-]C#CCC(C)=O | 219
[CH2]C(=O)CC#CCC(C)=O: [CH2-]C(=O)CC#CCC(C)=O | 220
CC(=O)[CH]C#CCF: CC(=O)[CH-]C#CCF | 227